**Bond dissociation enthalpies, calculated (gas phase, 298.15 K, some bonds left out, ±2 kJ/mol)**

Cc1oc(C#N)cc1N

bond	radicals formed	bond dissociation enthalpy (kJ/mol)
C-H	[CH2]c1oc(C#N)cc1N + hydrogen atom, [H]	346.4
N-H	Cc1oc(C#N)cc1[NH] + hydrogen atom, [H]	364.1
C-N	Cc1[c]cc(C#N)o1 + amino radical, [NH2]	449.2
C-C	methyl radical, [CH3] + N#Cc1cc(N)[c]o1	479.2
C-H	Cc1oc(C#N)[c]c1N + hydrogen atom, [H]	505.7
C-C	Cc1o[c]cc1N + [C]#N	582.7

CC(=O)NCNC(=O)c1cccc(C(C)=O)c1

bond	radicals formed	bond dissociation enthalpy (kJ/mol)
C-C	CC(=O)NCNC(=O)c1cccc([C]=O)c1 + methyl radical, [CH3]	357.5
C-C	methyl radical, [CH3] + CC(=O)c1cccc(C(=O)NCN[C]=O)c1	374.4
C-H	CC(=O)N[CH]NC(=O)c1cccc(C(C)=O)c1 + hydrogen atom, [H]	379.3
C-N	[CH2]NC(C)=O + CC(=O)c1cccc(C([NH])=O)c1	388.4
C-N	CC([NH])=O + [CH2]NC(=O)c1cccc(C(C)=O)c1	389.1
C-H	[CH2]C(=O)c1cccc(C(=O)NCNC(C)=O)c1 + hydrogen atom, [H]	404.3
C-C	CC(=O)NCNC(=O)c1c[c]ccc1 + acetyl radical, C[C]=O	409.8
C-H	[CH2]C(=O)NCNC(=O)c1cccc(C(C)=O)c1 + hydrogen atom, [H]	410.6
C-N	acetyl radical, C[C]=O + CC(=O)c1cccc(C(=O)NC[NH])c1	414.0
C-N	CC(=O)NC[NH] + CC(=O)c1cccc([C]=O)c1	416.0
C-C	CC(=O)NCN[C]=O + CC(=O)c1c[c]ccc1	428.7
N-H	CC(=O)NC[N]C(=O)c1cccc(C(C)=O)c1 + hydrogen atom, [H]	452.8
N-H	CC(=O)[N]CNC(=O)c1cccc(C(C)=O)c1 + hydrogen atom, [H]	459.7
C-H	CC(=O)NCNC(=O)c1[c]c(C(C)=O)ccc1 + hydrogen atom, [H]	462.4
C-H	CC(=O)NCNC(=O)c1cc[c]c(C(C)=O)c1 + hydrogen atom, [H]	468.9
C-H	CC(=O)NCNC(=O)c1[c]ccc(C(C)=O)c1 + hydrogen atom, [H]	470.7
C-H	CC(=O)NCNC(=O)c1c[c]cc(C(C)=O)c1 + hydrogen atom, [H]	472.9

CCC1CCCC(OC(C)=O)C1

bond	radicals formed	bond dissociation enthalpy (kJ/mol)
C-C	ethyl radical, [CH2]C + CC(=O)OC1C[CH]CCC1	367.6
C-C	methyl radical, [CH3] + [CH2]C1CCCC(OC(C)=O)C1	373.9
C-O	CCC1C[CH]CCC1 + CC([O])=O	380.6
C-C	CCC1CCCC(O[C]=O)C1 + methyl radical, [CH3]	391.3
C-H	CC[C]1CCCC(OC(C)=O)C1 + hydrogen atom, [H]	408.9
C-H	[CH2]C(=O)OC1CCCC(CC)C1 + hydrogen atom, [H]	411.9
C-H	C[CH]C1CCCC(OC(C)=O)C1 + hydrogen atom, [H]	413.3
C-H	CCC1C[CH]CC(OC(C)=O)C1 + hydrogen atom, [H]	414.2
C-H	CCC1[CH]CCC(OC(C)=O)C1 + hydrogen atom, [H]	415.9
C-H	CCC1CCC[C](OC(C)=O)C1 + hydrogen atom, [H]	416.2
C-H	CCC1[CH]C(OC(C)=O)CCC1 + hydrogen atom, [H]	418.9
C-H	CCC1CC[CH]C(OC(C)=O)C1 + hydrogen atom, [H]	419.1
C-O	CCC1CCCC([O])C1 + acetyl radical, C[C]=O	421.9
C-H	[CH2]CC1CCCC(OC(C)=O)C1 + hydrogen atom, [H]	422.4

FC(F)(F)C1CN(Br)CCO1

bond	radicals formed	bond dissociation enthalpy (kJ/mol)
Br-N	FC(F)(F)C1C[N]CCO1 + bromine atom, [Br]	199.9
C-C	F[C](F)F + BrN1C[CH]OCC1	398.0
C-H	FC(F)(F)[C]1CN(Br)CCO1 + hydrogen atom, [H]	405.5
C-H	FC(F)(F)C1CN(Br)C[CH]O1 + hydrogen atom, [H]	410.3
C-F	fluorine atom, [F] + F[C](F)C1CN(Br)CCO1	531.8

COc1cccc(CCO)c1

bond	radicals formed	bond dissociation enthalpy (kJ/mol)
C-O	methyl radical, [CH3] + [O]c1cccc(CCO)c1	274.0
C-C	[CH2]c1cccc(OC)c1 + [CH2]O	316.4
C-H	COc1cccc([CH]CO)c1 + hydrogen atom, [H]	374.4
C-H	COc1cccc(C[CH]O)c1 + hydrogen atom, [H]	398.0
C-O	[CH2]Cc1cccc(OC)c1 + hydroxyl radical, [OH]	400.6
C-H	[CH2]Oc1cccc(CCO)c1 + hydrogen atom, [H]	408.9
C-O	methoxy radical, C[O] + OCCc1c[c]ccc1	426.2
C-C	COc1c[c]ccc1 + [CH2]CO	435.3
O-H	COc1cccc(CC[O])c1 + hydrogen atom, [H]	443.6
C-H	COc1c[c]cc(CCO)c1 + hydrogen atom, [H]	470.7
C-H	COc1[c]c(CCO)ccc1 + hydrogen atom, [H]	471.0
C-H	COc1[c]ccc(CCO)c1 + hydrogen atom, [H]	472.5
C-H	COc1cc[c]c(CCO)c1 + hydrogen atom, [H]	475.4

FC(F)n1ncnn1

bond	radicals formed	bond dissociation enthalpy (kJ/mol)
C-N	F[CH]F + C1=N[N]N=N1	423.6
C-H	F[C](F)n1ncnn1 + hydrogen atom, [H]	447.2
C-F	fluorine atom, [F] + F[CH]n1ncnn1	492.2
C-H	FC(F)n1n[c]nn1 + hydrogen atom, [H]	510.9

Fc1ncncn1

bond	radicals formed	bond dissociation enthalpy (kJ/mol)
C-H	Fc1n[c]ncn1 + hydrogen atom, [H]	458.1
C-F	fluorine atom, [F] + [c]1ncncn1	540.8